## Conformers (computed, gas phase, atoms numbered as in the SMILES, hydrogens last, ±0.4 kJ/mol)

### CC(=N)CC#N

conformer	shape	relative energy (kJ/mol)
1	C1-C2-C4-C5 -51°	0.00
2	C1-C2-C4-C5 -52°	5.20

### CC(=N)CC(=O)O

conformer	shape	relative energy (kJ/mol)
1	C1-C2-C4-C5 170°; C2-C4-C5-O6 -170°; C4-C5-O7-H14 -4°; hydrogen bond O7-H···N3 1.71 Å	0.00
2	C1-C2-C4-C5 68°; C2-C4-C5-O6 -5°; C4-C5-O7-H14 -179°	7.46
3	C1-C2-C4-C5 -180°; C2-C4-C5-O6 0°; C4-C5-O7-H14 -180°; hydrogen bond N3-H···O6 2.04 Å	11.68
4	C1-C2-C4-C5 -68°; C2-C4-C5-O6 -3°; C4-C5-O7-H14 179°	12.40
5	C1-C2-C4-C5 -84°; C2-C4-C5-O6 -160°; C4-C5-O7-H14 180°	14.10

### CC(=N)CC(C)=O

conformer	shape	relative energy (kJ/mol)
1	C1-C2-C4-C5 83°; C2-C4-C5-C6 90°	0.00
2	C1-C2-C4-C5 -72°; C2-C4-C5-C6 -171°	2.79
3	C1-C2-C4-C5 -75°; C2-C4-C5-C6 -85°	5.92

### CC(=N)CCC(C)=O

conformer	shape	relative energy (kJ/mol)
1	C1-C2-C4-C5 -174°; C2-C4-C5-C6 66°; C4-C5-C6-C7 -149°	0.00
2	C1-C2-C4-C5 180°; C2-C4-C5-C6 -179°; C4-C5-C6-C7 -178°	5.56

### CC(=N)CN(C)C

conformer	shape	relative energy (kJ/mol)
1	C1-C2-C4-N5 -165°; C2-C4-N5-C6 77°; hydrogen bond N3-H···N5 2.26 Å	0.00
2	C1-C2-C4-N5 52°; C2-C4-N5-C6 -170°	4.06
3	C1-C2-C4-N5 -52°; C2-C4-N5-C6 172°	4.93
4	C1-C2-C4-N5 97°; C2-C4-N5-C6 -63°	17.48

### CC(=N)Cc1ccccc1

conformer	shape	relative energy (kJ/mol)
1	C1-C2-C4-C5 179°; C2-C4-C5-C6 -90°	0.00
2	C1-C2-C4-C5 69°; C2-C4-C5-C6 -112°	1.40